## Geometry, calculated (gas phase, Å, at the energy minimum)

31
C9H17NO4
O 1.093 0.083 -1.627
C 0.673 1.170 -0.925
C -1.637 0.586 2.570
O -1.245 1.220 -2.378
H 1.086 0.924 -3.516
H 0.756 -1.718 0.477
H -0.926 1.413 2.602
N -0.462 1.899 -1.736
H -2.532 0.912 3.102
C -1.024 -0.634 3.252
C 1.773 0.407 -2.843
H -1.064 -0.498 -0.670
C -1.985 0.281 1.116
H 0.977 -0.340 2.523
H 2.608 1.075 -2.615
H 1.408 -1.532 -3.675
C 0.208 -1.116 2.492
H 1.422 1.956 -0.816
C 2.253 -0.883 -3.455
H -0.762 -0.397 4.284
H 2.784 -0.678 -4.382
H -2.381 1.164 0.614
O -0.491 3.113 -1.624
H 2.925 -1.402 -2.775
H -0.838 -2.259 0.995
C -0.783 -0.239 0.347
H -2.760 -0.490 1.077
O 0.190 0.848 0.294
H -1.764 -1.439 3.288
C -0.132 -1.425 1.037
H 0.629 -2.003 2.968

Structure: CCO[C@H](OC1CCCCC1)[N+](=O)[O-]

55
C20H31NO3
N 0.654 -1.676 2.662
C 0.150 -1.987 0.232
O -2.352 0.907 -0.893
H -3.622 1.981 -2.111
C 0.346 -2.893 -0.994
H -0.271 -2.501 -1.806
H -2.755 4.195 3.491
C -2.682 3.160 3.819
C 4.431 -3.224 -2.341
C -1.094 3.111 -2.235
H 4.563 -4.896 -1.001
H -1.258 1.532 3.727
H -2.031 2.207 -3.975
H -0.529 3.135 3.832
C -1.658 1.913 -2.992
C -1.352 2.569 3.399
C 3.601 -2.234 -2.855
H -2.779 3.130 4.904
C 2.610 -4.013 -0.974
H 1.639 -1.368 -2.836
H -3.142 0.365 -2.661
C 1.767 -3.019 -1.474
C -0.699 2.690 -0.822
H -0.334 -1.671 2.892
C 1.056 -0.300 2.402
H -2.734 1.334 1.675
H -1.857 3.893 -2.179
H 0.729 1.334 1.052
H -0.923 -1.970 0.441
C 0.581 -0.547 -0.034
H 3.979 -1.541 -3.595
H -0.386 3.545 -0.225
C 0.355 0.319 1.199
C -1.896 2.026 -0.154
H 1.646 -0.518 -0.284
H 1.932 -2.572 1.300
C 0.855 -2.514 1.481
H 0.511 -3.524 1.713
H -0.038 -3.888 -0.754
C 3.929 -4.117 -1.400
C -2.782 1.279 -2.193
H 0.858 0.300 3.290
O -1.167 2.640 1.986
H 2.135 -0.288 2.224
H 2.225 -4.716 -0.246
C 2.282 -2.136 -2.425
H -0.239 3.535 -2.761
H 0.135 1.992 -0.878
H -2.702 2.776 -0.117
H 5.456 -3.304 -2.675
H -3.515 2.603 3.392
H 0.022 -0.147 -0.880
O -1.045 0.362 1.508
C -1.734 1.561 1.295
H -0.871 1.170 -3.146

Structure: CCO[C@H](O[C@H]1CNC[C@H](Cc2ccccc2)C1)[C@H]1CCCCO1

55
C17H31N3O4
N 4.710 -1.868 -1.190
C 2.490 0.661 0.069
C 3.225 3.747 -1.840
C 3.510 4.792 -2.888
H -2.767 -0.244 1.499
C -0.454 1.745 -2.408
H -3.076 -3.950 0.416
H -1.184 0.212 2.110
H -0.037 0.744 -2.496
H -0.340 -2.153 2.419
C -3.945 -4.280 2.393
H -0.454 4.394 -1.613
C -0.253 -3.654 0.907
H -2.255 1.947 0.665
O -0.355 1.450 0.018
H -1.846 3.588 -0.889
O 1.849 3.394 -1.939
C -1.729 -0.071 1.205
H 3.288 4.402 -3.879
H 3.839 2.858 -1.991
H 3.422 4.135 -0.834
H -4.323 -5.266 2.132
C -0.764 3.693 -0.842
H -0.841 -4.049 0.077
H -2.426 -4.127 4.076
C -1.128 -1.337 0.607
C -2.526 -4.184 2.994
C 3.227 -0.578 -0.290
C -1.709 1.098 0.244
C -0.086 2.349 -1.060
N 2.980 -1.778 0.134
C 1.433 2.519 -0.955
H 1.682 2.905 0.046
C -0.974 -2.498 1.592
H 2.903 5.680 -2.720
C -2.327 -2.885 2.178
O 4.267 -0.517 -1.105
H -0.053 -4.473 1.596
O 2.100 1.279 -1.135
H -1.534 1.697 -2.532
C -3.467 -3.362 1.246
H 4.560 5.078 -2.856
N 3.954 -2.548 -0.469
H -2.194 0.812 -0.695
H -0.148 -1.102 0.186
H -0.050 2.366 -3.204
H 3.153 1.314 0.647
H -4.676 -3.773 3.022
H -1.751 -1.668 -0.231
H -2.707 -2.056 2.779
H 0.702 -3.314 0.510
H -4.160 -2.617 0.858
H -0.496 4.099 0.134
H 1.635 0.385 0.684
H -1.897 -4.990 2.619

Structure: CCO[C@H](OCc1nnno1)C(C)(C)OCCC[C@H](C)C1CCC1

55
C17H31N3O4
C -0.563 -2.536 -4.741
H -2.305 -0.354 -0.568
C -1.589 1.283 1.516
C 3.614 -1.444 -3.886
H -0.830 -1.702 -5.394
H -0.589 2.978 0.636
H -0.904 1.055 5.405
H 0.384 -2.880 -2.851
O -0.847 0.356 0.725
H 0.121 2.450 5.012
H -0.223 -1.698 -0.731
C 1.461 -1.369 -3.890
C -0.777 -1.084 -2.717
H 1.251 -0.476 -4.489
H -1.773 -1.537 -2.673
C -1.599 2.679 0.909
C -0.327 -0.770 -1.296
C 2.513 -2.236 -4.622
H 0.070 -3.215 -5.310
C -1.320 0.126 -0.591
H -1.417 1.069 -1.136
H 2.525 -1.752 -2.016
C 1.553 0.914 3.008
C -0.910 2.088 5.038
N 2.321 -1.726 0.715
H -1.762 3.989 5.538
O 0.511 1.761 2.596
H 2.466 -3.266 -4.261
H 0.646 -0.280 -1.291
H -0.753 0.261 3.221
C 0.148 -2.022 -3.493
H 4.490 -1.988 -3.540
N 2.529 -0.429 1.132
C -0.804 1.286 2.831
H -1.991 3.386 1.638
H 2.597 -0.033 -2.434
H -2.973 -0.228 2.195
H -2.788 2.608 5.940
H -2.236 2.715 0.028
H 2.517 -2.240 -5.710
C -3.001 0.780 1.779
O -1.459 2.117 3.729
H -1.481 -3.064 -4.481
C -1.762 2.969 5.917
H -3.505 1.439 2.481
H -0.889 -0.154 -3.286
H 2.469 1.495 2.944
H 1.414 0.574 4.038
C 2.554 -1.041 -2.841
H -3.579 0.758 0.856
O 1.038 -1.394 2.404
H 3.937 -0.585 -4.473
C 1.724 -0.293 2.138
H -1.372 2.977 6.934
N 1.471 -2.315 1.417

Structure: CCO[C@H](OCc1nnno1)C(C)(C)OCCC[C@@H](C)C1CCC1

36
C11H17N5O3
N -0.399 1.189 -6.344
C -1.989 1.069 1.765
H 1.485 0.221 3.851
H 0.591 -1.597 2.183
H -1.763 -2.390 -4.520
C 1.546 -1.357 1.703
C 2.378 0.185 3.214
H -3.613 1.559 3.072
H 3.086 1.316 1.523
H -2.745 0.084 3.512
N 0.305 0.413 -1.998
H 1.945 -0.018 0.037
H 0.578 0.663 -4.024
N 2.626 -1.148 2.669
H -0.217 -1.935 -5.291
C -2.630 1.096 3.129
C -0.680 -0.949 -3.437
H -1.864 2.081 1.367
O -0.647 -0.597 -0.104
O -0.706 0.462 1.899
C 2.136 1.001 1.949
H 1.797 -2.161 1.014
N -1.096 -1.355 -2.252
N 0.161 0.089 -3.309
H 1.531 1.886 2.140
H -2.591 0.494 1.059
C -1.086 0.319 -5.997
H -2.017 1.663 3.828
H 2.614 -1.856 3.390
O -1.820 -0.653 -5.578
C -1.074 -1.579 -4.722
H -0.049 1.355 0.179
C -0.464 -0.493 -1.414
C 1.434 0.006 0.997
C 0.002 0.404 0.721
H 3.235 0.534 3.789

Structure: CCO[C@H](Oc1n[nH]c(COC#N)n1)[C@H]1CCNC1